Enthalpies of homolysis (calculated, isolated molecules, 298.15 K, from a machine-learned potential, ±2 kJ/mol)

**NC(Oc1ccccc1)C(=O)O**

| bond | radicals formed | enthalpy of homolysis (kJ/mol) |
| --- | --- | --- |
| C-O | N[CH]C(=O)O + [O]c1ccccc1 (phenoxy radical) | 203.3 |
| C-N | [NH2] (amino radical) + O=C(O)[CH]Oc1ccccc1 | 334.5 |
| C-H | N[C](Oc1ccccc1)C(=O)O + [H] (hydrogen atom) | 348.0 |
| C-C | N[CH]Oc1ccccc1 + O=[C]O | 357.7 |
| C-O | NC([O])C(=O)O + [c]1ccccc1 (phenyl radical) | 427.7 |
| N-H | [NH]C(Oc1ccccc1)C(=O)O + [H] (hydrogen atom) | 430.2 |
| C-O | NC([C]=O)Oc1ccccc1 + [OH] (hydroxyl radical) | 455.3 |
| O-H | NC(Oc1ccccc1)C([O])=O + [H] (hydrogen atom) | 465.0 |
| C-H | NC(Oc1c[c]ccc1)C(=O)O + [H] (hydrogen atom) | 471.2 |
| C-H | NC(Oc1[c]cccc1)C(=O)O + [H] (hydrogen atom) | 471.2 |
| C-H | NC(Oc1cc[c]cc1)C(=O)O + [H] (hydrogen atom) | 475.6 |

**CC(=O)OC1CCN(Cc2ccccc2)CC1**

| bond | radicals formed | enthalpy of homolysis (kJ/mol) |
| --- | --- | --- |
| C-N | CC(=O)OC1CC[N]CC1 + [CH2]c1ccccc1 (benzyl radical) | 293.2 |
| C-H | CC(=O)OC1CCN([CH]c2ccccc2)CC1 + [H] (hydrogen atom) | 354.4 |
| C-O | CC([O])=O + [CH]1CCN(Cc2ccccc2)CC1 | 380.3 |
| C-H | CC(=O)OC1C[CH]N(Cc2ccccc2)CC1 + [H] (hydrogen atom) | 385.8 |
| C-C | [CH3] (methyl radical) + O=[C]OC1CCN(Cc2ccccc2)CC1 | 392.1 |
| C-C | [CH2]N1CCC(OC(C)=O)CC1 + [c]1ccccc1 (phenyl radical) | 404.0 |
| C-H | [CH2]C(=O)OC1CCN(Cc2ccccc2)CC1 + [H] (hydrogen atom) | 411.8 |
| C-H | CC(=O)O[C]1CCN(Cc2ccccc2)CC1 + [H] (hydrogen atom) | 416.8 |
| C-O | C[C]=O (acetyl radical) + [O]C1CCN(Cc2ccccc2)CC1 | 421.8 |
| C-H | CC(=O)OC1[CH]CN(Cc2ccccc2)CC1 + [H] (hydrogen atom) | 425.2 |
| C-H | CC(=O)OC1CCN(Cc2c[c]ccc2)CC1 + [H] (hydrogen atom) | 470.3 |
| C-H | CC(=O)OC1CCN(Cc2cc[c]cc2)CC1 + [H] (hydrogen atom) | 471.9 |
| C-H | CC(=O)OC1CCN(Cc2[c]cccc2)CC1 + [H] (hydrogen atom) | 472.2 |

**C#Cc1cccc(OCN)c1**

| bond | radicals formed | enthalpy of homolysis (kJ/mol) |
| --- | --- | --- |
| C-O | C#Cc1cccc([O])c1 + [CH2]N | 276.8 |
| C-N | C#Cc1cccc(O[CH2])c1 + [NH2] (amino radical) | 374.2 |
| C-H | C#Cc1cccc(O[CH]N)c1 + [H] (hydrogen atom) | 399.5 |
| C-O | C#Cc1c[c]ccc1 + NC[O] | 424.6 |
| N-H | C#Cc1cccc(OC[NH])c1 + [H] (hydrogen atom) | 430.6 |
| C-H | C#Cc1cc[c]c(OCN)c1 + [H] (hydrogen atom) | 469.3 |
| C-H | C#Cc1c[c]cc(OCN)c1 + [H] (hydrogen atom) | 472.0 |
| C-H | C#Cc1[c]c(OCN)ccc1 + [H] (hydrogen atom) | 472.3 |
| C-H | C#Cc1[c]ccc(OCN)c1 + [H] (hydrogen atom) | 480.7 |
| C-H | [C]#Cc1cccc(OCN)c1 + [H] (hydrogen atom) | 545.2 |
| C-C | [C]#C + NCOc1c[c]ccc1 | 583.6 |

**NC(=O)N1CCC(O)C1**

| bond | radicals formed | enthalpy of homolysis (kJ/mol) |
| --- | --- | --- |
| C-N | N[C]=O + OC1CC[N]C1 | 373.8 |
| C-H | NC(=O)N1[CH]C(O)CC1 + [H] (hydrogen atom) | 381.1 |
| C-H | NC(=O)N1[CH]CC(O)C1 + [H] (hydrogen atom) | 382.4 |
| C-O | NC(=O)N1C[CH]CC1 + [OH] (hydroxyl radical) | 398.5 |
| C-H | NC(=O)N1CC[C](O)C1 + [H] (hydrogen atom) | 401.4 |
| C-N | [NH2] (amino radical) + O=[C]N1CCC(O)C1 | 404.8 |
| C-H | NC(=O)N1C[CH]C(O)C1 + [H] (hydrogen atom) | 417.2 |
| O-H | NC(=O)N1CCC([O])C1 + [H] (hydrogen atom) | 444.3 |
| N-H | [NH]C(=O)N1CCC(O)C1 + [H] (hydrogen atom) | 450.5 |